# Enthalpies of isomers of C15H26O2, computed (isolated molecules, 298.15 K, ±0.03 eV)

isomer: relative enthalpy (eV)
CCO[C@@H]1C[C@@H]2CCC[C@@H]3OCCCC[C@H]3[C@H]21: 2.738
CCOCC(C)(C)[C@@H]1C[C@@]2(C=O)CCCC[C@@H]12: 2.286
CC(C)[C@@]1(C(=O)C2CCCCC2)CCCOC1: 1.616
C[C@@H]1C[C@@H]2CCO[C@]3(C)CCCC[C@@H]3[C@H]2CO1: 1.557
CC(=O)[C@@H](CO)[C@@H]1CC[C@H]2CCCCC[C@@H]2C1: 1.139
O=C(OC1CCCCCCC1)C1CCCCC1: 0.909
CC(=O)[C@@]12CC[C@@H](C)C[C@H]1CC[C@H](CCO)C2: 0.889
C[C@@H]1CC[C@@H]2[C@@H](C1)C[C@H](C(C)(C)C)[C@H]2C(=O)O: 0.000